Bonds broken and formed, computed (gas phase, 298.15 K, bond dissociation enthalpies in kJ/mol, from a machine-learned potential, ±1.9 kJ/mol)

CC=NCB(O)O + ClCl → OB(O)CCl + CC=NCl; broken C-N in CC=NCB(O)O 302.1, Cl-Cl in ClCl 242.0; formed C-Cl in OB(O)CCl 339.5, N-Cl in CC=NCl 226.3; ΔH 544.1 - 565.8 = -21.7 kJ/mol

COC1C=N1 + C → COC + C1=NC1; broken O-C in COC1C=N1 394.2, C-H in C 438.0; formed O-C in COC 349.5, C-H in C1=NC1 431.9; ΔH 832.2 - 781.4 = 50.8 kJ/mol